**Bond lengths and angles, computed (gas phase, atoms numbered as in the SMILES, hydrogens last)**

**COC(=O)c1cccc(C(=O)CS(C)(=O)=O)c1**

{"bond": "C1-O2", "length_angstrom": 1.432}
{"bond": "O2-C3", "length_angstrom": 1.339}
{"bond": "C3=O4", "length_angstrom": 1.206}
{"bond": "C3-C5", "length_angstrom": 1.489}
{"bond": "C5:C6", "length_angstrom": 1.392}
{"bond": "C6:C7", "length_angstrom": 1.391}
{"bond": "C7:C8", "length_angstrom": 1.386}
{"bond": "C8:C9", "length_angstrom": 1.398}
{"bond": "C9-C10", "length_angstrom": 1.485}
{"bond": "C10=O11", "length_angstrom": 1.216}
{"bond": "C10-C12", "length_angstrom": 1.518}
{"bond": "C12-S13", "length_angstrom": 1.788}
{"bond": "S13-C14", "length_angstrom": 1.762}
{"bond": "S13=O15", "length_angstrom": 1.432}
{"bond": "S13=O16", "length_angstrom": 1.434}
{"bond": "C9:C17", "length_angstrom": 1.393}
{"bond": "C17:C5", "length_angstrom": 1.393}

{"angle": "C1-O2-C3", "value_degrees": 114.4}
{"angle": "O2-C3-O4", "value_degrees": 123.7}
{"angle": "O2-C3-C5", "value_degrees": 112.3}
{"angle": "O4-C3-C5", "value_degrees": 124.0}
{"angle": "C3-C5-C6", "value_degrees": 118.0}
{"angle": "C3-C5-C17", "value_degrees": 121.8}
{"angle": "C6-C5-C17", "value_degrees": 120.3}
{"angle": "C5-C6-C7", "value_degrees": 120.1}
{"angle": "C6-C7-C8", "value_degrees": 119.9}
{"angle": "C7-C8-C9", "value_degrees": 120.2}
{"angle": "C8-C9-C10", "value_degrees": 117.8}
{"angle": "C8-C9-C17", "value_degrees": 119.9}
{"angle": "C10-C9-C17", "value_degrees": 122.3}
{"angle": "C9-C10-O11", "value_degrees": 121.6}

**COC(=O)c1cccc(C(=O)CSC)c1**

{"bond": "C1-O2", "length_angstrom": 1.432}
{"bond": "O2-C3", "length_angstrom": 1.341}
{"bond": "C3=O4", "length_angstrom": 1.206}
{"bond": "C3-C5", "length_angstrom": 1.487}
{"bond": "C5:C6", "length_angstrom": 1.393}
{"bond": "C6:C7", "length_angstrom": 1.389}
{"bond": "C7:C8", "length_angstrom": 1.388}
{"bond": "C8:C9", "length_angstrom": 1.397}
{"bond": "C9-C10", "length_angstrom": 1.494}
{"bond": "C10=O11", "length_angstrom": 1.216}
{"bond": "C10-C12", "length_angstrom": 1.510}
{"bond": "C12-S13", "length_angstrom": 1.811}
{"bond": "S13-C14", "length_angstrom": 1.801}
{"bond": "C9:C15", "length_angstrom": 1.393}
{"bond": "C15:C5", "length_angstrom": 1.393}

{"angle": "C1-O2-C3", "value_degrees": 114.2}
{"angle": "O2-C3-O4", "value_degrees": 123.4}
{"angle": "O2-C3-C5", "value_degrees": 112.4}
{"angle": "O4-C3-C5", "value_degrees": 124.2}
{"angle": "C3-C5-C6", "value_degrees": 117.9}
{"angle": "C3-C5-C15", "value_degrees": 121.9}
{"angle": "C6-C5-C15", "value_degrees": 120.2}
{"angle": "C5-C6-C7", "value_degrees": 119.9}
{"angle": "C6-C7-C8", "value_degrees": 120.0}
{"angle": "C7-C8-C9", "value_degrees": 120.4}
{"angle": "C8-C9-C10", "value_degrees": 118.0}
{"angle": "C8-C9-C15", "value_degrees": 119.6}
{"angle": "C10-C9-C15", "value_degrees": 122.5}
{"angle": "C9-C10-O11", "value_degrees": 120.8}

**COCC(=O)c1cccc(-c2ccccc2)c1**

{"bond": "C1-O2", "length_angstrom": 1.415}
{"bond": "O2-C3", "length_angstrom": 1.408}
{"bond": "C3-C4", "length_angstrom": 1.527}
{"bond": "C4=O5", "length_angstrom": 1.215}
{"bond": "C4-C6", "length_angstrom": 1.490}
{"bond": "C6:C7", "length_angstrom": 1.397}
{"bond": "C7:C8", "length_angstrom": 1.386}
{"bond": "C8:C9", "length_angstrom": 1.392}
{"bond": "C9:C10", "length_angstrom": 1.396}
{"bond": "C10-C11", "length_angstrom": 1.479}
{"bond": "C11:C12", "length_angstrom": 1.397}
{"bond": "C12:C13", "length_angstrom": 1.389}
{"bond": "C13:C14", "length_angstrom": 1.391}
{"bond": "C14:C15", "length_angstrom": 1.391}
{"bond": "C15:C16", "length_angstrom": 1.389}
{"bond": "C10:C17", "length_angstrom": 1.397}
{"bond": "C17:C6", "length_angstrom": 1.394}
{"bond": "C16:C11", "length_angstrom": 1.397}

{"angle": "C1-O2-C3", "value_degrees": 111.6}
{"angle": "O2-C3-C4", "value_degrees": 114.0}
{"angle": "C3-C4-O5", "value_degrees": 119.3}
{"angle": "C3-C4-C6", "value_degrees": 119.3}
{"angle": "O5-C4-C6", "value_degrees": 121.3}
{"angle": "C4-C6-C7", "value_degrees": 118.2}
{"angle": "C4-C6-C17", "value_degrees": 121.9}
{"angle": "C7-C6-C17", "value_degrees": 119.9}
{"angle": "C6-C7-C8", "value_degrees": 119.7}
{"angle": "C7-C8-C9", "value_degrees": 120.2}
{"angle": "C8-C9-C10", "value_degrees": 120.9}
{"angle": "C9-C10-C11", "value_degrees": 120.8}
{"angle": "C9-C10-C17", "value_degrees": 118.6}
{"angle": "C11-C10-C17", "value_degrees": 120.6}

**COCC(=O)c1cccc(C(=O)O)c1**

{"bond": "C1-O2", "length_angstrom": 1.415}
{"bond": "O2-C3", "length_angstrom": 1.406}
{"bond": "C3-C4", "length_angstrom": 1.526}
{"bond": "C4=O5", "length_angstrom": 1.215}
{"bond": "C4-C6", "length_angstrom": 1.492}
{"bond": "C6:C7", "length_angstrom": 1.397}
{"bond": "C7:C8", "length_angstrom": 1.388}
{"bond": "C8:C9", "length_angstrom": 1.390}
{"bond": "C9:C10", "length_angstrom": 1.393}
{"bond": "C10-C11", "length_angstrom": 1.484}
{"bond": "C11=O12", "length_angstrom": 1.205}
{"bond": "C11-O13", "length_angstrom": 1.348}
{"bond": "C10:C14", "length_angstrom": 1.394}
{"bond": "C14:C6", "length_angstrom": 1.394}

{"angle": "C1-O2-C3", "value_degrees": 111.8}
{"angle": "O2-C3-C4", "value_degrees": 114.0}
{"angle": "C3-C4-O5", "value_degrees": 119.6}
{"angle": "C3-C4-C6", "value_degrees": 119.4}
{"angle": "O5-C4-C6", "value_degrees": 121.0}
{"angle": "C4-C6-C7", "value_degrees": 118.0}
{"angle": "C4-C6-C14", "value_degrees": 122.2}
{"angle": "C7-C6-C14", "value_degrees": 119.7}
{"angle": "C6-C7-C8", "value_degrees": 120.4}
{"angle": "C7-C8-C9", "value_degrees": 119.9}
{"angle": "C8-C9-C10", "value_degrees": 119.9}
{"angle": "C9-C10-C11", "value_degrees": 117.9}
{"angle": "C9-C10-C14", "value_degrees": 120.4}
{"angle": "C11-C10-C14", "value_degrees": 121.7}

**COCC(=O)c1cccc(C(=O)OC)c1**

{"bond": "C1-O2", "length_angstrom": 1.415}
{"bond": "O2-C3", "length_angstrom": 1.407}
{"bond": "C3-C4", "length_angstrom": 1.526}
{"bond": "C4=O5", "length_angstrom": 1.215}
{"bond": "C4-C6", "length_angstrom": 1.491}
{"bond": "C6:C7", "length_angstrom": 1.397}
{"bond": "C7:C8", "length_angstrom": 1.387}
{"bond": "C8:C9", "length_angstrom": 1.390}
{"bond": "C9:C10", "length_angstrom": 1.393}
{"bond": "C10-C11", "length_angstrom": 1.488}
{"bond": "C11=O12", "length_angstrom": 1.206}
{"bond": "C11-O13", "length_angstrom": 1.340}
{"bond": "O13-C14", "length_angstrom": 1.432}
{"bond": "C10:C15", "length_angstrom": 1.393}
{"bond": "C15:C6", "length_angstrom": 1.394}

{"angle": "C1-O2-C3", "value_degrees": 111.8}
{"angle": "O2-C3-C4", "value_degrees": 113.9}
{"angle": "C3-C4-O5", "value_degrees": 119.5}
{"angle": "C3-C4-C6", "value_degrees": 119.3}
{"angle": "O5-C4-C6", "value_degrees": 121.2}
{"angle": "C4-C6-C7", "value_degrees": 118.1}
{"angle": "C4-C6-C15", "value_degrees": 122.1}
{"angle": "C7-C6-C15", "value_degrees": 119.8}
{"angle": "C6-C7-C8", "value_degrees": 120.3}
{"angle": "C7-C8-C9", "value_degrees": 119.9}
{"angle": "C8-C9-C10", "value_degrees": 120.0}
{"angle": "C9-C10-C11", "value_degrees": 117.8}
{"angle": "C9-C10-C15", "value_degrees": 120.3}
{"angle": "C11-C10-C15", "value_degrees": 121.9}

**COCC(=O)c1cccc(C(F)(F)F)c1**

{"bond": "C1-O2", "length_angstrom": 1.415}
{"bond": "O2-C3", "length_angstrom": 1.406}
{"bond": "C3-C4", "length_angstrom": 1.526}
{"bond": "C4=O5", "length_angstrom": 1.214}
{"bond": "C4-C6", "length_angstrom": 1.493}
{"bond": "C6:C7", "length_angstrom": 1.397}
{"bond": "C7:C8", "length_angstrom": 1.386}
{"bond": "C8:C9", "length_angstrom": 1.392}
{"bond": "C9:C10", "length_angstrom": 1.389}
{"bond": "C10-C11", "length_angstrom": 1.500}
{"bond": "C11-F12", "length_angstrom": 1.337}
{"bond": "C11-F13", "length_angstrom": 1.336}
{"bond": "C11-F14", "length_angstrom": 1.341}
{"bond": "C10:C15", "length_angstrom": 1.390}
{"bond": "C15:C6", "length_angstrom": 1.394}

{"angle": "C1-O2-C3", "value_degrees": 111.9}
{"angle": "O2-C3-C4", "value_degrees": 114.2}
{"angle": "C3-C4-O5", "value_degrees": 119.5}
{"angle": "C3-C4-C6", "value_degrees": 119.5}
{"angle": "O5-C4-C6", "value_degrees": 120.9}
{"angle": "C4-C6-C7", "value_degrees": 118.1}
{"angle": "C4-C6-C15", "value_degrees": 122.2}
{"angle": "C7-C6-C15", "value_degrees": 119.7}
{"angle": "C6-C7-C8", "value_degrees": 120.4}
{"angle": "C7-C8-C9", "value_degrees": 120.0}
{"angle": "C8-C9-C10", "value_degrees": 119.6}
{"angle": "C9-C10-C11", "value_degrees": 119.9}
{"angle": "C9-C10-C15", "value_degrees": 120.8}
{"angle": "C11-C10-C15", "value_degrees": 119.3}